Geometry and vibrations, computed (isolated molecules, Å, at the energy minimum)

COC[C@@H](O)/C=C\C(C)C, C8H16O2:

Harmonic vibrations (cm^-1): 30, 43, 90, 101, 121, 163, 227, 232, 236, 253, 312, 337, 372, 402, 439, 446, 509, 578, 659, 762, 834, 914, 931, 952, 974, 991, 1005, 1048, 1101, 1119, 1137, 1171, 1174, 1190, 1200, 1230, 1251, 1271, 1280, 1334, 1347, 1357, 1392, 1400, 1417, 1425, 1462, 1480, 1493, 1496, 1501, 1505, 1509, 1516, 1521, 1714, 2988, 3002, 3013, 3028, 3030, 3039, 3050, 3060, 3101, 3107, 3112, 3118, 3129, 3143, 3174, 3807
Zero-point energy: 609 kJ/mol
Entropy at 298.15 K (vibrations below 60 cm^-1 counted as 60): 459.9 J/(mol K)
Rotational constants (GHz): 1.983, 0.638, 0.538

26
COC[C@@H](O)/C=C\C(C)C
C -0.965 -1.019 1.137
H -0.990 1.707 1.467
H 1.036 1.028 -0.113
H 0.173 -0.893 -1.364
H -3.688 -0.921 1.152
H -2.621 1.975 0.838
H 3.789 1.659 -2.388
H 2.333 -1.782 -1.632
O 1.764 -2.136 -0.941
H 0.757 -2.204 1.295
H -1.337 -1.390 2.088
C 0.899 -1.077 -0.565
H 2.407 0.051 0.470
C -1.964 1.245 1.311
H -2.380 1.004 2.290
C -3.232 -0.618 0.208
O 2.401 0.446 -1.558
H -1.413 0.258 -0.505
H -3.891 0.109 -0.266
C 0.208 -1.484 0.700
H 2.733 2.459 -1.204
H -3.170 -1.497 -0.432
C 1.702 0.192 -0.358
C 3.280 1.541 -1.436
C -1.850 -0.017 0.457
H 4.019 1.364 -0.650

O/N=C(/F)[C@@H]1CC[C@@H]1NO, C5H9FN2O2:

Harmonic vibrations (cm^-1): 54, 113, 137, 170, 227, 263, 314, 334, 374, 436, 440, 473, 534, 588, 667, 688, 775, 798, 876, 917, 952, 977, 1002, 1010, 1064, 1076, 1115, 1176, 1218, 1250, 1262, 1273, 1285, 1301, 1354, 1376, 1399, 1406, 1488, 1508, 1525, 1737, 3044, 3076, 3089, 3124, 3138, 3156, 3503, 3767, 3843
Zero-point energy: 399 kJ/mol
Entropy at 298.15 K (vibrations below 60 cm^-1 counted as 60): 403.0 J/(mol K)
Rotational constants (GHz): 1.554, 1.401, 0.912

19
O/N=C(/F)[C@@H]1CC[C@@H]1NO
H -1.615 0.197 -2.012
F 2.296 0.376 -0.441
C 0.788 -1.701 0.494
H -1.713 -0.855 0.202
H 0.334 -2.376 1.215
H -0.511 -2.594 -1.142
N -1.080 0.559 -1.231
C 0.308 -0.250 0.746
H 0.294 3.315 1.468
H 0.665 -1.363 -1.664
O -2.013 1.449 -0.593
H 1.860 -1.870 0.462
C 1.271 0.793 0.303
O 0.111 2.397 1.256
N 1.263 2.042 0.519
H -1.430 2.086 -0.164
C -0.809 -0.519 -0.311
H -0.042 0.010 1.741
C 0.023 -1.694 -0.849

O/N=C(/F)[C@@H]1CC[C@H]1NO, C5H9FN2O2:

Harmonic vibrations (cm^-1): 34, 83, 94, 157, 209, 250, 270, 305, 325, 364, 422, 447, 575, 590, 618, 640, 780, 828, 914, 936, 946, 988, 1004, 1019, 1034, 1110, 1132, 1192, 1225, 1258, 1262, 1272, 1281, 1312, 1337, 1368, 1400, 1426, 1488, 1498, 1512, 1747, 3063, 3085, 3099, 3118, 3139, 3152, 3468, 3835, 3854
Zero-point energy: 398 kJ/mol
Entropy at 298.15 K (vibrations below 60 cm^-1 counted as 60): 415.8 J/(mol K)
Rotational constants (GHz): 1.616, 1.039, 0.846

19
O/N=C(/F)[C@@H]1CC[C@H]1NO
O 1.787 1.982 -1.441
H 0.842 -2.217 -0.287
H 2.136 2.613 -2.073
C 0.584 0.150 -1.610
H 0.107 -0.826 2.348
N 1.154 1.056 -2.287
O -1.981 1.612 0.040
C -0.893 -0.384 0.470
C 0.981 -1.412 0.432
H -2.940 1.637 0.043
H 1.993 -1.441 0.823
C 0.494 -0.061 -0.153
H -1.093 1.177 1.712
F -0.034 -0.786 -2.341
H -0.705 -2.266 1.700
N -1.686 0.655 1.073
C -0.190 -1.347 1.437
H -1.509 -0.923 -0.248
H 0.955 0.780 0.361

O/N=C(\F)[C@@H]1CC[C@@H]1NO, C5H9FN2O2:

Harmonic vibrations (cm^-1): 66, 91, 111, 157, 219, 259, 293, 319, 354, 390, 390, 472, 525, 604, 657, 740, 780, 858, 881, 916, 955, 976, 992, 1010, 1067, 1096, 1124, 1179, 1215, 1228, 1253, 1266, 1274, 1294, 1352, 1384, 1400, 1444, 1482, 1486, 1502, 1753, 3042, 3077, 3088, 3099, 3139, 3162, 3488, 3820, 3847
Zero-point energy: 398 kJ/mol
Entropy at 298.15 K (vibrations below 60 cm^-1 counted as 60): 409.4 J/(mol K)
Rotational constants (GHz): 1.722, 1.165, 0.831

19
O/N=C(\F)[C@@H]1CC[C@@H]1NO
C -0.948 -0.792 -0.670
H 0.340 0.228 -1.978
C 1.473 0.092 0.897
C 0.323 -0.077 -0.933
H -2.039 2.134 -0.231
C 1.577 -0.784 -0.372
F -2.039 -0.139 -1.088
H 2.453 -0.536 -0.966
O -1.204 2.551 -0.003
N -1.026 -1.918 -0.098
H 2.389 0.494 1.320
H -0.256 2.073 1.624
N -0.577 1.550 0.816
H 0.894 -0.410 1.670
H 1.507 -1.859 -0.243
H 1.148 1.865 -0.365
O -2.350 -2.343 0.037
C 0.578 1.059 0.103
H -2.241 -3.189 0.476

CC(C)[C@@H]1CNC[C@@H](C(N)=O)C1, C9H18N2O:

Harmonic vibrations (cm^-1): 27, 42, 70, 133, 175, 211, 219, 237, 257, 280, 319, 335, 394, 397, 404, 447, 473, 515, 557, 568, 702, 736, 804, 816, 871, 892, 906, 928, 934, 950, 973, 992, 1008, 1072, 1094, 1114, 1130, 1155, 1163, 1185, 1200, 1214, 1255, 1277, 1290, 1310, 1344, 1354, 1358, 1372, 1378, 1391, 1406, 1412, 1422, 1428, 1481, 1484, 1494, 1498, 1505, 1512, 1515, 1525, 1626, 1752, 2983, 2996, 3003, 3012, 3019, 3028, 3030, 3031, 3086, 3098, 3102, 3104, 3104, 3120, 3128, 3528, 3605, 3744
Zero-point energy: 712 kJ/mol
Entropy at 298.15 K (vibrations below 60 cm^-1 counted as 60): 465.3 J/(mol K)
Rotational constants (GHz): 1.352, 0.663, 0.538

30
CC(C)[C@@H]1CNC[C@@H](C(N)=O)C1
H -2.467 2.580 2.034
H 1.849 -0.550 -2.792
H -1.699 -1.358 -3.084
H -0.312 -1.708 0.852
O 0.001 2.500 1.913
C -0.555 -0.649 0.712
C 0.782 -0.400 -2.940
C -0.219 0.092 2.015
H 1.547 0.648 3.133
H 1.575 -0.982 2.461
C 1.738 -0.150 -0.110
N 2.078 0.528 1.133
H 0.220 -1.950 -1.577
H 1.902 1.520 1.034
H 2.336 0.298 -0.901
C 0.248 -0.118 -0.476
C -0.728 1.525 1.975
H 0.610 0.667 -3.099
H -1.852 0.188 -2.252
H -0.729 -0.411 2.843
H -2.166 -1.320 -1.391
H -1.625 -0.590 0.515
N -2.084 1.654 1.985
C -1.528 -0.848 -2.136
C 1.290 0.054 2.257
H -0.034 0.929 -0.649
H 2.052 -1.197 -0.022
H -2.679 0.872 2.178
C -0.049 -0.903 -1.761
H 0.499 -0.921 -3.854

CC(C)[C@@H]1CNC[C@H](C(N)=O)C1, C9H18N2O:

Harmonic vibrations (cm^-1): 20, 44, 99, 123, 132, 139, 230, 240, 249, 270, 286, 314, 321, 382, 424, 468, 494, 508, 573, 597, 637, 762, 786, 835, 882, 896, 926, 932, 964, 969, 982, 1002, 1022, 1068, 1087, 1107, 1132, 1157, 1179, 1189, 1196, 1220, 1246, 1284, 1292, 1316, 1318, 1345, 1359, 1366, 1386, 1405, 1410, 1422, 1426, 1437, 1483, 1493, 1496, 1503, 1506, 1514, 1516, 1519, 1625, 1760, 2951, 2974, 3003, 3011, 3030, 3036, 3038, 3041, 3071, 3077, 3089, 3105, 3107, 3109, 3118, 3535, 3610, 3755
Zero-point energy: 711 kJ/mol
Entropy at 298.15 K (vibrations below 60 cm^-1 counted as 60): 471.3 J/(mol K)
Rotational constants (GHz): 1.387, 0.568, 0.483

30
CC(C)[C@@H]1CNC[C@H](C(N)=O)C1
C -0.999 2.606 -1.227
C 0.758 -1.475 -0.463
C 2.234 -1.792 -0.587
H -2.483 -0.253 1.276
C -0.379 2.543 1.192
H -1.581 2.148 -2.028
H 0.937 0.552 -1.187
H 1.933 -2.699 -2.422
H 3.568 -2.680 -1.849
H 0.764 -1.904 1.630
H 0.277 -3.280 0.627
H -1.481 0.018 -0.932
H 0.683 2.544 0.947
H 0.221 -1.819 -1.351
H -2.253 1.952 0.363
O 3.039 -1.497 0.277
H -1.646 -2.407 1.615
H 0.050 2.602 -1.528
C -1.195 1.867 0.093
C 0.559 0.034 -0.303
H -0.888 -0.126 2.037
H -0.502 2.056 2.158
H -1.309 3.647 -1.136
C -1.419 -0.443 1.127
H -0.690 3.582 1.302
H 1.166 0.357 0.547
C -0.912 0.365 -0.062
C 0.179 -2.201 0.749
N 2.604 -2.427 -1.732
N -1.234 -1.868 0.866